Vibrations of C=C[C@@]1(Cl)C[C@@H](C)CCC[C@H](N)C1, C11H20ClN, computed (gas phase, harmonic)

Harmonic vibrations (cm^-1): 71, 85, 105, 146, 166, 190, 207, 236, 260, 286, 289, 297, 324, 345, 378, 384, 410, 457, 489, 517, 535, 577, 611, 742, 769, 816, 822, 851, 884, 894, 928, 942, 949, 974, 975, 1023, 1025, 1034, 1057, 1062, 1105, 1121, 1141, 1154, 1168, 1181, 1208, 1246, 1268, 1269, 1305, 1306, 1327, 1336, 1341, 1352, 1371, 1391, 1397, 1405, 1410, 1418, 1439, 1455, 1484, 1485, 1490, 1506, 1508, 1510, 1520, 1657, 1687, 2979, 2997, 3024, 3029, 3036, 3041, 3042, 3054, 3056, 3079, 3082, 3098, 3102, 3113, 3114, 3150, 3162, 3247, 3495, 3583
Zero-point energy: 186.6 kcal/mol
Entropy at 298.15 K (vibrations below 60 cm^-1 counted as 60): 478.4 J/(mol K)
Rotational constants (GHz): 0.733, 0.642, 0.464